**Electron affinities of radicals, computed (isolated molecules, 298.15 K, machine-learned potential, ±0.02 eV)**

| radical | anion | electron affinity (eV) |
| --- | --- | --- |
| [CH2]S(=O)(=O)C(N)(O)CF | [CH2-]S(=O)(=O)C(N)(O)CF | 2.690 |
| CS(=O)(=O)C([NH])(O)CF | CS(=O)(=O)C([NH-])(O)CF | 2.700 |
| [CH2]C(=O)Nc1ccnc(CO)n1 | [CH2-]C(=O)Nc1ccnc(CO)n1 | 2.508 |
| CC(=O)[N]c1ccnc(CO)n1 | CC(=O)[N-]c1ccnc(CO)n1 | 3.664 |
| CC(=O)Nc1ccnc(C[O])n1 | CC(=O)Nc1ccnc(C[O-])n1 | 2.167 |
| C[N]CCO | C[N-]CCO | 1.145 |
| CNCC[O] | CNCC[O-] | 1.990 |
| COC(=O)[CH]NC(=O)NCC(F)(F)F | COC(=O)[CH-]NC(=O)NCC(F)(F)F | 2.063 |
| COC(=O)C[N]C(=O)NCC(F)(F)F | COC(=O)C[N-]C(=O)NCC(F)(F)F | 3.007 |
| COC(=O)CNC(=O)[N]CC(F)(F)F | COC(=O)CNC(=O)[N-]CC(F)(F)F | 3.012 |